Calculated conformers (isolated molecules, atoms numbered as in the SMILES, hydrogens last, from a machine-learned potential, ±0.004 eV):

N#C[C@@H](CO)CC(N)=O:

conformer: shape | relative energy (eV)
- 1: C2-C3-C4-O5 171°; C3-C4-O5-H13 -80°; C2-C3-C6-C7 -74°; C3-C6-C7-N8 95°; C6-C7-N8-H16 -171°; hydrogen bond O5-H···O9 2.01 Å | 0.000
- 2: C2-C3-C4-O5 170°; C3-C4-O5-H13 45°; C2-C3-C6-C7 157°; C3-C6-C7-N8 174°; C6-C7-N8-H16 -6°; hydrogen bond O5-H···O9 2.10 Å | 0.080
- 3: C2-C3-C4-O5 56°; C3-C4-O5-H13 74°; C2-C3-C6-C7 -65°; C3-C6-C7-N8 90°; C6-C7-N8-H16 -16°; hydrogen bond O5-H···O9 2.00 Å | 0.088
- 4: C2-C3-C4-O5 62°; C3-C4-O5-H13 -71°; C2-C3-C6-C7 68°; C3-C6-C7-N8 -144°; C6-C7-N8-H16 13° | 0.120
- 5: C2-C3-C4-O5 68°; C3-C4-O5-H13 -171°; C2-C3-C6-C7 169°; C3-C6-C7-N8 158°; C6-C7-N8-H16 177° | 0.131

17
N#C[C@@H](CO)CC(N)=O conformer 1, 0.000 eV
N -0.84 1.77 2.16
C -0.07 1.27 1.45
C 0.84 0.60 0.51
C 1.12 -0.83 1.00
O 1.82 -1.56 0.03
C 0.24 0.64 -0.91
C -0.90 -0.34 -1.05
N -2.14 0.17 -0.86
O -0.70 -1.52 -1.29
H 1.77 1.16 0.50
H 0.18 -1.32 1.25
H 1.73 -0.79 1.89
H 1.17 -1.85 -0.62
H 1.02 0.33 -1.60
H -0.06 1.66 -1.15
H -2.91 -0.48 -0.82
H -2.27 1.09 -0.49

17
N#C[C@@H](CO)CC(N)=O conformer 2, 0.080 eV
N -0.59 2.15 -2.77
C -0.24 1.61 -1.81
C 0.17 0.93 -0.58
C -0.41 1.68 0.63
O -0.26 0.97 1.83
C -0.25 -0.54 -0.61
C 0.61 -1.38 0.32
N 0.22 -2.67 0.45
O 1.61 -0.95 0.87
H 1.26 0.96 -0.52
H 0.05 2.67 0.68
H -1.48 1.81 0.48
H 0.64 0.62 1.87
H -1.30 -0.64 -0.33
H -0.14 -0.94 -1.62
H -0.63 -3.00 0.03
H 0.73 -3.27 1.06

17
N#C[C@@H](CO)CC(N)=O conformer 3, 0.088 eV
N -1.26 -2.40 -0.58
C -1.21 -1.25 -0.47
C -1.06 0.20 -0.40
C -1.34 0.73 1.02
O -0.55 0.13 2.01
C 0.31 0.62 -0.97
C 1.48 0.11 -0.14
N 1.96 -1.10 -0.48
O 1.94 0.78 0.77
H -1.83 0.63 -1.06
H -2.38 0.51 1.27
H -1.22 1.82 1.00
H 0.34 0.49 1.94
H 0.39 0.27 -2.00
H 0.37 1.70 -0.97
H 1.43 -1.71 -1.07
H 2.63 -1.52 0.14

17
N#C[C@@H](CO)CC(N)=O conformer 4, 0.120 eV
N 1.49 -1.28 1.93
C 0.63 -0.68 1.43
C -0.39 0.17 0.80
C -0.25 1.59 1.35
O 1.01 2.16 1.06
C -0.23 0.12 -0.72
C -0.59 -1.25 -1.26
N 0.16 -1.68 -2.31
O -1.51 -1.89 -0.81
H -1.37 -0.23 1.05
H -0.45 1.59 2.42
H -0.99 2.22 0.86
H 1.67 1.71 1.59
H -0.93 0.83 -1.16
H 0.77 0.43 -1.01
H 1.01 -1.21 -2.56
H -0.01 -2.60 -2.66

CC(C)(C)C(=C=O)CCCl:

- 1: C1-C2-C5-C6 7°; C2-C5-C8-C9 99°; C5-C8-C9-Cl10 -176° | 0.000
- 2: C1-C2-C5-C6 128°; C2-C5-C8-C9 97°; C5-C8-C9-Cl10 67° | 0.016
- 3: C1-C2-C5-C6 112°; C2-C5-C8-C9 163°; C5-C8-C9-Cl10 178° | 0.025
- 4: C1-C2-C5-C6 -112°; C2-C5-C8-C9 -167°; C5-C8-C9-Cl10 67° | 0.035
- 5: C1-C2-C5-C6 -25°; C2-C5-C8-C9 70°; C5-C8-C9-Cl10 178° | 0.044

CC(C)/C=C(/O)Cc1cccs1:

- 1: C1-C2-C4-C5 -119°; C4-C5-O6-H21 -5°; C4-C5-C7-C8 101°; C5-C7-C8-C9 97° | 0.000
- 2: C1-C2-C4-C5 125°; C4-C5-O6-H21 -4°; C4-C5-C7-C8 98°; C5-C7-C8-C9 79° | 0.004
- 3: C1-C2-C4-C5 -117°; C4-C5-O6-H21 -156°; C4-C5-C7-C8 128°; C5-C7-C8-C9 107° | 0.005
- 4: C1-C2-C4-C5 -130°; C4-C5-O6-H21 5°; C4-C5-C7-C8 -93°; C5-C7-C8-C9 114° | 0.005
- 5: C1-C2-C4-C5 -125°; C4-C5-O6-H21 1°; C4-C5-C7-C8 -84°; C5-C7-C8-C9 -15° | 0.025